## Bonds broken and formed, calculated (gas phase, 298.15 K, bond dissociation enthalpies in kcal/mol, ±0.6 kcal/mol)

CS(=O)(=O)C(Br)CC[N+](=O)[O-] + bromine, BrBr -> O=[N+]([O-])CBr + CS(=O)(=O)C(Br)CBr
Broken: C-C in CS(=O)(=O)C(Br)CC[N+](=O)[O-] 88.9, Br-Br in bromine, BrBr 46.0
Formed: C-Br in O=[N+]([O-])CBr 63.4, C-Br in CS(=O)(=O)C(Br)CBr 67.1
ΔH = 134.9 - 130.5 = 4.4 kcal/mol